**Computed dissociation curves (isolated molecules, molecules kept rigid in the shapes that they have in contact, zero with the same shapes far apart, ±0.4 kJ/mol)**

CC(C)(O)O and chlorobenzene, Clc1ccccc1, H···Cl:

distance (Å): interaction energy (kJ/mol)
2.14: -7.9
2.34: -17.9
2.54: -20.1
2.74: -18.9
2.94: -16.5
3.24: -12.6
3.54: -9.3
4.04: -5.6
4.54: -3.4
5.54: -1.4
6.54: -0.7
8.54: -0.2

CC#CSC and acetamide, CC(N)=O, S···N:

3.42: -14.3
3.62: -22.2
3.82: -24.1
4.02: -22.9
4.22: -20.4
4.52: -16.0
4.82: -12.0
5.32: -7.0
5.82: -4.0
6.82: -1.3
7.82: -0.5
9.82: 0.0

methane, C and cyclopentadiene, C1=CCC=C1, C···C:

3.39: -2.3
3.59: -5.3
3.79: -6.0
3.99: -5.6
4.19: -4.9
4.49: -3.6
4.79: -2.6
5.29: -1.5
5.79: -0.8
6.79: -0.3
7.79: -0.1
9.79: 0.0

OC1=NNCC1 and acetamide, CC(N)=O, H···O:

1.27: -19.0
1.47: -67.6
1.67: -77.7
1.87: -72.5
2.07: -62.2
2.37: -46.3
2.67: -33.4
3.17: -19.4
3.67: -11.7
4.67: -4.9
5.67: -2.3
7.67: -0.8